Computed heats of reaction (isolated molecules, 298.15 K, ±3 kJ/mol)

reaction: ΔH (kJ/mol)
CC(C)(C)C(O)CC1CCC1 + C -> CC(C)(C)C + OCCC1CCC1: 20.8
CC(C)(C)C(O)CCO + ClCl -> CC(C)(C)C(O)C(Cl)CO + Cl: -117.6
CC(C)(C)C(O)COC(F)(F)F + ClCl -> CC(C)(C)C(O)(Cl)COC(F)(F)F + Cl: -133.5
CC(C)(C)CC(O)Br -> CC(C)(C)C=CO + Br: 67.6
CC(C)(C)CC(O)C#N + C -> C#N + CC(O)CC(C)(C)C: 23.2
CC(C)(C)CC(O)CC(=O)O + CN -> CNC(=O)CC(O)CC(C)(C)C + O: -30.1